Bond dissociation enthalpies, computed (isolated molecules, 298.15 K, some bonds left out, from a machine-learned potential, ±0.7 kcal/mol)

**Cc1ncc(C(C=Cc2ccno2)CCc2ccccn2)o1**

bond: radicals formed, bond dissociation enthalpy (kcal/mol)
- C-C: [CH]=CC(CCc1ccccn1)c1cnc(C)o1 + [c]1ccno1, 125.2
- C-H: Cc1ncc(C(C=Cc2[c]cno2)CCc2ccccn2)o1 + hydrogen atom ([H]), 120.8
- C-H: Cc1n[c]c(C(C=Cc2ccno2)CCc2ccccn2)o1 + hydrogen atom ([H]), 119.1
- C-H: Cc1ncc(C(C=Cc2c[c]no2)CCc2ccccn2)o1 + hydrogen atom ([H]), 116.9
- C-H: Cc1ncc(C(C=Cc2ccno2)CCc2cc[c]cn2)o1 + hydrogen atom ([H]), 113.5
- C-C: methyl radical ([CH3]) + [c]1ncc(C(C=Cc2ccno2)CCc2ccccn2)o1, 113.4
- C-H: Cc1ncc(C(C=Cc2ccno2)CCc2[c]cccn2)o1 + hydrogen atom ([H]), 113.1
- C-H: Cc1ncc(C(C=Cc2ccno2)CCc2c[c]ccn2)o1 + hydrogen atom ([H]), 111.8
- C-H: Cc1ncc(C([C]=Cc2ccno2)CCc2ccccn2)o1 + hydrogen atom ([H]), 109.7
- C-H: Cc1ncc(C(C=Cc2ccno2)CCc2ccc[c]n2)o1 + hydrogen atom ([H]), 107.0
- C-H: Cc1ncc(C(C=[C]c2ccno2)CCc2ccccn2)o1 + hydrogen atom ([H]), 105.6
- C-C: [CH2]CC(C=Cc1ccno1)c1cnc(C)o1 + [c]1ccccn1, 101.1
- C-H: Cc1ncc(C([CH]Cc2ccccn2)C=Cc2ccno2)o1 + hydrogen atom ([H]), 99.9
- C-C: Cc1nc[c]o1 + [CH](C=Cc1ccno1)CCc1ccccn1, 94.6
- C-H: [CH2]c1ncc(C(C=Cc2ccno2)CCc2ccccn2)o1 + hydrogen atom ([H]), 89.9
- C-H: Cc1ncc(C(C=Cc2ccno2)C[CH]c2ccccn2)o1 + hydrogen atom ([H]), 88.5
- C-C: Cc1ncc([CH]CCc2ccccn2)o1 + [CH]=Cc1ccno1, 87.2
- C-C: [CH2]C(C=Cc1ccno1)c1cnc(C)o1 + [CH2]c1ccccn1, 82.1
- C-H: Cc1ncc([C](C=Cc2ccno2)CCc2ccccn2)o1 + hydrogen atom ([H]), 74.0
- C-C: Cc1ncc([CH]C=Cc2ccno2)o1 + [CH2]Cc1ccccn1, 64.5

**Cc1ncc(C(N)=O)cc1N=CC1CC(O)C1**

- C-H: Cc1ncc(C(N)=O)[c]c1N=CC1CC(O)C1 + hydrogen atom ([H]), 112.2
- N-H: Cc1ncc(C([NH])=O)cc1N=CC1CC(O)C1 + hydrogen atom ([H]), 111.1
- C-H: Cc1n[c]c(C(N)=O)cc1N=CC1CC(O)C1 + hydrogen atom ([H]), 105.1
- O-H: Cc1ncc(C(N)=O)cc1N=CC1CC([O])C1 + hydrogen atom ([H]), 104.5
- C-C: methyl radical ([CH3]) + NC(=O)c1cn[c]c(N=CC2CC(O)C2)c1, 102.0
- C-H: Cc1ncc(C(N)=O)cc1N=CC1[CH]C(O)C1 + hydrogen atom ([H]), 101.4
- C-C: Cc1nc[c]cc1N=CC1CC(O)C1 + N[C]=O, 101.3
- C-N: Cc1ncc([C]=O)cc1N=CC1CC(O)C1 + amino radical ([NH2]), 98.8
- C-H: Cc1ncc(C(N)=O)cc1N=[C]C1CC(O)C1 + hydrogen atom ([H]), 97.8
- C-O: Cc1ncc(C(N)=O)cc1N=CC1C[CH]C1 + hydroxyl radical ([OH]), 97.7
- C-H: Cc1ncc(C(N)=O)cc1N=CC1C[C](O)C1 + hydrogen atom ([H]), 96.1
- C-C: [CH]=Nc1cc(C(N)=O)cnc1C + OC1C[CH]C1, 93.8
- C-N: Cc1[c]cc(C(N)=O)cn1 + [N]=CC1CC(O)C1, 92.0
- C-H: [CH2]c1ncc(C(N)=O)cc1N=CC1CC(O)C1 + hydrogen atom ([H]), 90.1
- C-H: Cc1ncc(C(N)=O)cc1N=C[C]1CC(O)C1 + hydrogen atom ([H]), 85.1

**Cc1ncc(C(N)=O)s1**

- N-H: Cc1ncc(C([NH])=O)s1 + hydrogen atom ([H]), 110.6
- C-C: Cc1nc[c]s1 + N[C]=O, 105.7
- C-C: methyl radical ([CH3]) + NC(=O)c1cn[c]s1, 105.0
- C-N: Cc1ncc([C]=O)s1 + amino radical ([NH2]), 97.1
- C-H: [CH2]c1ncc(C(N)=O)s1 + hydrogen atom ([H]), 88.6

**Cc1ncc(CC2CCCC(NO)CC2)c(C(F)F)n1**

- C-F: Cc1ncc(CC2CCCC(NO)CC2)c([CH]F)n1 + fluorine atom ([F]), 108.3
- C-C: Cc1nc[c]c(C(F)F)n1 + [CH2]C1CCCC(NO)CC1, 106.1
- C-H: Cc1n[c]c(CC2CCCC(NO)CC2)c(C(F)F)n1 + hydrogen atom ([H]), 106.0
- C-C: methyl radical ([CH3]) + ONC1CCCC(Cc2cn[c]nc2C(F)F)CC1, 103.5
- C-C: Cc1n[c]c(CC2CCCC(NO)CC2)cn1 + F[CH]F, 98.1
- C-H: Cc1ncc(CC2C[CH]C(NO)CCC2)c(C(F)F)n1 + hydrogen atom ([H]), 97.9
- C-H: Cc1ncc(CC2C[CH]CC(NO)CC2)c(C(F)F)n1 + hydrogen atom ([H]), 97.1
- C-H: Cc1ncc(CC2CC[CH]C(NO)CC2)c(C(F)F)n1 + hydrogen atom ([H]), 96.5
- C-H: Cc1ncc(CC2[CH]CC(NO)CCC2)c(C(F)F)n1 + hydrogen atom ([H]), 95.7
- C-H: Cc1ncc(CC2[CH]CCC(NO)CC2)c(C(F)F)n1 + hydrogen atom ([H]), 95.2
- C-H: Cc1ncc(CC2CCCC(NO)CC2)c([C](F)F)n1 + hydrogen atom ([H]), 95.0
- C-H: Cc1ncc(C[C]2CCCC(NO)CC2)c(C(F)F)n1 + hydrogen atom ([H]), 94.6
- C-H: Cc1ncc(CC2CCC[C](NO)CC2)c(C(F)F)n1 + hydrogen atom ([H]), 92.3
- C-H: [CH2]c1ncc(CC2CCCC(NO)CC2)c(C(F)F)n1 + hydrogen atom ([H]), 91.7
- C-H: Cc1ncc([CH]C2CCCC(NO)CC2)c(C(F)F)n1 + hydrogen atom ([H]), 89.2
- N-H: Cc1ncc(CC2CCCC([N]O)CC2)c(C(F)F)n1 + hydrogen atom ([H]), 81.2
- O-H: Cc1ncc(CC2CCCC(N[O])CC2)c(C(F)F)n1 + hydrogen atom ([H]), 74.5
- C-C: [CH2]c1cnc(C)nc1C(F)F + ONC1CC[CH]CCC1, 74.1
- C-N: Cc1ncc(CC2CC[CH]CCC2)c(C(F)F)n1 + [NH]O, 67.4
- N-O: Cc1ncc(CC2CCCC([NH])CC2)c(C(F)F)n1 + hydroxyl radical ([OH]), 63.1

**Cc1ncc(CSC2CCC3CSCC32)c(CN)c1O**

- C-O: Cc1[c]c(CN)c(CSC2CCC3CSCC32)cn1 + hydroxyl radical ([OH]), 116.2
- C-H: Cc1n[c]c(CSC2CCC3CSCC32)c(CN)c1O + hydrogen atom ([H]), 109.5
- N-H: Cc1ncc(CSC2CCC3CSCC32)c(C[NH])c1O + hydrogen atom ([H]), 105.1
- C-C: methyl radical ([CH3]) + NCc1c(O)[c]ncc1CSC1CCC2CSCC21, 103.4
- C-C: Cc1ncc(CSC2CCC3CSCC32)[c]c1O + [CH2]N, 102.6
- C-H: Cc1ncc(CSC2[CH]CC3CSCC32)c(CN)c1O + hydrogen atom ([H]), 99.7
- C-H: Cc1ncc(CSC2C[CH]C3CSCC32)c(CN)c1O + hydrogen atom ([H]), 99.5
- C-H: Cc1ncc(CSC2CCC3CSC[C]32)c(CN)c1O + hydrogen atom ([H]), 99.1
- C-H: Cc1ncc(CSC2CC[C]3CSCC32)c(CN)c1O + hydrogen atom ([H]), 98.8
- C-C: Cc1nc[c]c(CN)c1O + [CH2]SC1CCC2CSCC21, 98.7
- C-H: Cc1ncc(CSC2CCC3[CH]SCC32)c(CN)c1O + hydrogen atom ([H]), 92.9
- C-H: Cc1ncc(CS[C]2CCC3CSCC23)c(CN)c1O + hydrogen atom ([H]), 92.9
- O-H: Cc1ncc(CSC2CCC3CSCC32)c(CN)c1[O] + hydrogen atom ([H]), 92.8
- C-H: [CH2]c1ncc(CSC2CCC3CSCC32)c(CN)c1O + hydrogen atom ([H]), 92.3
- C-H: Cc1ncc(CSC2CCC3CS[CH]C32)c(CN)c1O + hydrogen atom ([H]), 90.4
- C-H: Cc1ncc(CSC2CCC3CSCC32)c([CH]N)c1O + hydrogen atom ([H]), 87.0
- C-H: Cc1ncc([CH]SC2CCC3CSCC32)c(CN)c1O + hydrogen atom ([H]), 86.2
- C-N: [CH2]c1c(CSC2CCC3CSCC32)cnc(C)c1O + amino radical ([NH2]), 80.0
- C-S: Cc1ncc(C[S])c(CN)c1O + [CH]1CCC2CSCC12, 75.4
- C-S: [CH2]c1cnc(C)c(O)c1CN + [S]C1CCC2CSCC12, 66.3

**Cc1ncc(F)cc1N**

- C-F: Cc1nc[c]cc1N + fluorine atom ([F]), 125.5
- C-H: Cc1ncc(F)[c]c1N + hydrogen atom ([H]), 115.3
- C-H: Cc1n[c]c(F)cc1N + hydrogen atom ([H]), 109.0
- C-N: Cc1[c]cc(F)cn1 + amino radical ([NH2]), 104.6
- C-C: methyl radical ([CH3]) + Nc1[c]ncc(F)c1, 100.2
- N-H: Cc1ncc(F)cc1[NH] + hydrogen atom ([H]), 91.3
- C-H: [CH2]c1ncc(F)cc1N + hydrogen atom ([H]), 90.5

**Cc1ncc(N(C)C)nn1**

- C-C: methyl radical ([CH3]) + CN(C)c1cn[c]nn1, 104.9
- C-H: Cc1n[c]c(N(C)C)nn1 + hydrogen atom ([H]), 100.6
- C-N: Cc1nc[c]nn1 + C[N]C, 97.2
- C-H: [CH2]c1ncc(N(C)C)nn1 + hydrogen atom ([H]), 91.2
- C-H: [CH2]N(C)c1cnc(C)nn1 + hydrogen atom ([H]), 91.0
- C-N: C[N]c1cnc(C)nn1 + methyl radical ([CH3]), 74.5

**Cc1nccc(F)c1C(F)(OCNO)c1cccc(C#N)c1**

- C-C: Cc1nccc(F)c1C(F)(OCNO)c1c[c]ccc1 + [C]#N, 133.6
- C-F: Cc1ncc[c]c1C(F)(OCNO)c1cccc(C#N)c1 + fluorine atom ([F]), 122.2
- C-H: Cc1nc[c]c(F)c1C(F)(OCNO)c1cccc(C#N)c1 + hydrogen atom ([H]), 115.9
- C-H: Cc1nccc(F)c1C(F)(OCNO)c1[c]c(C#N)ccc1 + hydrogen atom ([H]), 115.4
- C-H: Cc1nccc(F)c1C(F)(OCNO)c1cc[c]c(C#N)c1 + hydrogen atom ([H]), 114.7
- C-H: Cc1nccc(F)c1C(F)(OCNO)c1[c]ccc(C#N)c1 + hydrogen atom ([H]), 114.0
- C-H: Cc1nccc(F)c1C(F)(OCNO)c1c[c]cc(C#N)c1 + hydrogen atom ([H]), 113.5
- C-H: Cc1n[c]cc(F)c1C(F)(OCNO)c1cccc(C#N)c1 + hydrogen atom ([H]), 107.3
- C-F: Cc1nccc(F)c1[C](OCNO)c1cccc(C#N)c1 + fluorine atom ([F]), 97.8
- C-C: methyl radical ([CH3]) + N#Cc1cccc(C(F)(OCNO)c2[c]nccc2F)c1, 97.7
- C-H: Cc1nccc(F)c1C(F)(O[CH]NO)c1cccc(C#N)c1 + hydrogen atom ([H]), 97.5
- C-C: Cc1nccc(F)c1[C](F)OCNO + N#Cc1c[c]ccc1, 95.2
- C-H: [CH2]c1nccc(F)c1C(F)(OCNO)c1cccc(C#N)c1 + hydrogen atom ([H]), 91.6
- C-C: Cc1[c]c(F)ccn1 + N#Cc1cccc([C](F)OCNO)c1, 90.9
- N-H: Cc1nccc(F)c1C(F)(OC[N]O)c1cccc(C#N)c1 + hydrogen atom ([H]), 85.1
- C-O: Cc1nccc(F)c1C([O])(F)c1cccc(C#N)c1 + [CH2]NO, 84.2
- O-H: Cc1nccc(F)c1C(F)(OCN[O])c1cccc(C#N)c1 + hydrogen atom ([H]), 78.9
- C-O: Cc1nccc(F)c1[C](F)c1cccc(C#N)c1 + [O]CNO, 75.9
- C-N: [CH2]OC(F)(c1cccc(C#N)c1)c1c(F)ccnc1C + [NH]O, 73.1
- N-O: Cc1nccc(F)c1C(F)(OC[NH])c1cccc(C#N)c1 + hydroxyl radical ([OH]), 65.0